## Bond lengths and angles of C[C@H](c1cc(C(=O)O)c(S)c(NN)c1C(F)(F)F)S(C)(=O)=O, computed (gas phase, atoms numbered as in the SMILES, hydrogens last)

bond	length (Å)
C1-C2	1.527
C2-C3	1.512
C3:C4	1.384
C4:C5	1.399
C5-C6	1.488
C6=O7	1.210
C6-O8	1.343
C5:C9	1.402
C9-S10	1.752
C9:C11	1.418
C11-N12	1.416
N12-N13	1.429
C11:C14	1.399
C14-C15	1.514
C15-F16	1.341
C15-F17	1.345
C15-F18	1.333
C2-S19	1.806
S19-C20	1.766
S19=O21	1.436
S19=O22	1.434
C14:C3	1.412

angle	value (degrees)
C1-C2-C3	113.6
C1-C2-S19	107.5
C3-C2-S19	111.7
C2-C3-C4	118.3
C2-C3-C14	123.7
C4-C3-C14	118.0
C3-C4-C5	122.6
C4-C5-C6	117.3
C4-C5-C9	119.3
C6-C5-C9	123.4
C5-C6-O7	126.7
C5-C6-O8	112.4
O7-C6-O8	120.9
C5-C9-S10	126.9